Enthalpies of isomers (computed, isolated molecules, 298.15 K)

**C8H17N3O (±0.9 kJ/mol)**

isomer                           ΔH relative to the lowest isomer listed (kJ/mol)
CN(C)[C@@H]1CC[C@H](/C=N/O)NC1   7
CN(C)[C@@H]1CC[C@@H](/C=N\O)NC1  2
CN(C)[C@@H]1CC[C@@H](/C=N/O)NC1  0
CN(C)[C@@H]1CC[C@H](/C=N\O)NC1   10

**C8H16N2 (±0.8 kJ/mol)**

isomer                       ΔH relative to the lowest isomer listed (kJ/mol)
CN(C)/C=C\[C@@H]1C[C@H]1CN   16
CN(C)/C=C/[C@@H]1C[C@H]1CN   0
CN(C)/C=C/[C@@H]1C[C@@H]1CN  0
CN(C)/C=C\[C@@H]1C[C@@H]1CN  9

**C6H9ClF3NO4S (±1.1 kJ/mol)**

isomer                                          ΔH relative to the lowest isomer listed (kJ/mol)
NS(=O)(=O)[C@@H]1C[C@@H](OC(F)(F)F)CO[C@H]1Cl   2
NS(=O)(=O)[C@@H]1C[C@@H](OC(F)(F)F)CO[C@@H]1Cl  0
NS(=O)(=O)[C@@H]1C[C@H](OC(F)(F)F)CO[C@@H]1Cl   2
NS(=O)(=O)[C@@H]1C[C@H](OC(F)(F)F)CO[C@H]1Cl    15

**C5H7NO (±0.7 kJ/mol)**

isomer         ΔH relative to the lowest isomer listed (kJ/mol)
CC#C/C(C)=N/O  2
CC#C/C(C)=N\O  0

**C10H16N2 (±2 kJ/mol)**

isomer                      ΔH relative to the lowest isomer listed (kJ/mol)
CC(C)(CCN)c1ccncc1          0
C=C[C@@H](N/C=C\CC#N)C(C)C  123

**C10H9F3O (±3 kJ/mol)**

isomer                     ΔH relative to the lowest isomer listed (kJ/mol)
C=CCOc1cccc(C(F)(F)F)c1    110
O=CCCc1ccc(C(F)(F)F)cc1    29
C=CCc1ccc(OC(F)(F)F)cc1    78
CCC(=O)c1cccc(C(F)(F)F)c1  0
FC(F)(F)Oc1cccc(C2CC2)c1   100

**C6HCl2F9S (±1.2 kJ/mol)**

isomer                                             ΔH relative to the lowest isomer listed (kJ/mol)
F[C@@H]1C(Cl)(Cl)[C@]1(SC(F)(F)C(F)(F)F)C(F)(F)F   10
F[C@@H]1C(Cl)(Cl)[C@@]1(SC(F)(F)C(F)(F)F)C(F)(F)F  0

**C13H14N6O4S (±1.4 kJ/mol)**

isomer                                        ΔH relative to the lowest isomer listed (kJ/mol)
NS(=O)(=O)c1cc(/N=N/c2ccccc2)nc(/C=N/OCCO)n1  4
NS(=O)(=O)c1cc(/N=N/c2ccccc2)nc(/C=N\OCCO)n1  0